## Conformers (calculated, isolated molecules, atoms numbered as in the SMILES, hydrogens last, ±0.1 kcal/mol)

### CC(C)N1CCO[C@@H]1Nc1nc2csnc2nc1/C=N/O

conformer: shape, energy above the lowest (kcal/mol)
1: C1-C2-N4-C5 70°; O7-C8-N9-C10 85°; C8-N9-C10-N11 4°; N17-C18-C19-N20 179°; C19-N20-O21-H37 180°; hydrogen bond N9-H···N20 1.97 Å, 0.00
2: C1-C2-N4-C5 -67°; O7-C8-N9-C10 82°; C8-N9-C10-N11 -1°; N17-C18-C19-N20 177°; C19-N20-O21-H37 180°; hydrogen bond N9-H···N20 1.97 Å, 0.20
3: C1-C2-N4-C5 -66°; O7-C8-N9-C10 88°; C8-N9-C10-N11 -6°; N17-C18-C19-N20 178°; C19-N20-O21-H37 180°; hydrogen bond N9-H···N20 1.97 Å, 0.20
4: C1-C2-N4-C5 73°; O7-C8-N9-C10 164°; C8-N9-C10-N11 4°; N17-C18-C19-N20 -176°; C19-N20-O21-H37 -179°; hydrogen bond N9-H···N20 1.98 Å, 1.24
5: C1-C2-N4-C5 -74°; O7-C8-N9-C10 149°; C8-N9-C10-N11 5°; N17-C18-C19-N20 -179°; C19-N20-O21-H37 -179°; hydrogen bond N9-H···N20 1.94 Å, 3.50

### CC(C)N1CCO[C@@H]1Nc1nc2csnc2nc1/C=N\O

1: C1-C2-N4-C5 168°; O7-C8-N9-C10 90°; C8-N9-C10-N11 -9°; N17-C18-C19-N20 5°; C19-N20-O21-H37 -3°; hydrogen bond O21-H···N17 1.72 Å, 0.00
2: C1-C2-N4-C5 58°; O7-C8-N9-C10 116°; C8-N9-C10-N11 134°; N17-C18-C19-N20 -7°; C19-N20-O21-H37 5°; hydrogen bond O21-H···N17 1.72 Å, 0.87
3: C1-C2-N4-C5 -55°; O7-C8-N9-C10 78°; C8-N9-C10-N11 8°; N17-C18-C19-N20 -5°; C19-N20-O21-H37 3°; hydrogen bond O21-H···N17 1.72 Å, 1.21
4: C1-C2-N4-C5 -55°; O7-C8-N9-C10 109°; C8-N9-C10-N11 14°; N17-C18-C19-N20 -126°; C19-N20-O21-H37 178°; hydrogen bond N9-H···O21 2.17 Å, 2.03